Conformers of O=[N+]([O-])c1cccc(NCc2ccccc2)c1 (computed, isolated molecules, atoms numbered as in the SMILES, hydrogens last, from a machine-learned potential, ±0.004 eV):

{"conformer": "1", "shape": "O1-N2-C4-C5 -3°; C7-C8-N9-C10 -166°; C8-N9-C10-C11 -78°; N9-C10-C11-C12 -30°", "energy_above_the_lowest_ev": 0.000}
{"conformer": "2", "shape": "O1-N2-C4-C5 1°; C7-C8-N9-C10 -18°; C8-N9-C10-C11 79°; N9-C10-C11-C12 -152°", "energy_above_the_lowest_ev": 0.001}
{"conformer": "3", "shape": "O1-N2-C4-C5 -178°; C7-C8-N9-C10 167°; C8-N9-C10-C11 78°; N9-C10-C11-C12 35°", "energy_above_the_lowest_ev": 0.001}
{"conformer": "4", "shape": "O1-N2-C4-C5 1°; C7-C8-N9-C10 166°; C8-N9-C10-C11 -174°; N9-C10-C11-C12 105°", "energy_above_the_lowest_ev": 0.006}
{"conformer": "5", "shape": "O1-N2-C4-C5 0°; C7-C8-N9-C10 -167°; C8-N9-C10-C11 59°; N9-C10-C11-C12 33°", "energy_above_the_lowest_ev": 0.010}